Vibrations (calculated, isolated molecules, harmonic)

**CO/C=C/C=C/CC#N, C7H9NO**

Harmonic vibrations (cm^-1): 55, 79, 102, 151, 179, 247, 278, 288, 356, 390, 408, 418, 598, 708, 773, 848, 882, 948, 962, 979, 1009, 1041, 1183, 1184, 1194, 1239, 1247, 1282, 1324, 1338, 1364, 1388, 1476, 1477, 1504, 1516, 1673, 1718, 2302, 3025, 3045, 3078, 3094, 3149, 3163, 3165, 3194, 3197
Zero-point energy: 3.981 eV
Entropy at 298.15 K (vibrations below 60 cm^-1 counted as 60): 409.5 J/(mol K)
Rotational constants (GHz): 4.939, 0.570, 0.515

**CO/C=C/C=C\CC#N, C7H9NO**

Harmonic vibrations (cm^-1): 13, 68, 121, 136, 189, 268, 282, 311, 342, 354, 447, 551, 592, 638, 750, 835, 921, 946, 951, 985, 999, 1015, 1148, 1184, 1200, 1235, 1260, 1283, 1306, 1330, 1366, 1447, 1474, 1478, 1504, 1516, 1662, 1711, 2296, 3025, 3059, 3095, 3121, 3154, 3168, 3188, 3195, 3211
Zero-point energy: 3.988 eV
Entropy at 298.15 K (vibrations below 60 cm^-1 counted as 60): 408.7 J/(mol K)
Rotational constants (GHz): 3.545, 0.619, 0.558

**CO/C=C\C=C/CC#N, C7H9NO**

Harmonic vibrations (cm^-1): 19, 37, 44, 119, 168, 174, 223, 327, 355, 361, 481, 537, 580, 726, 749, 786, 919, 927, 944, 953, 1004, 1027, 1136, 1164, 1185, 1219, 1240, 1280, 1302, 1323, 1392, 1463, 1474, 1498, 1508, 1513, 1661, 1712, 2296, 3029, 3058, 3100, 3124, 3161, 3165, 3176, 3194, 3212
Zero-point energy: 3.970 eV
Entropy at 298.15 K (vibrations below 60 cm^-1 counted as 60): 420.0 J/(mol K)
Rotational constants (GHz): 6.287, 0.522, 0.514

**OCOc1ccccc1, C7H8O2**

Harmonic vibrations (cm^-1): 59, 134, 206, 275, 350, 374, 420, 511, 537, 614, 643, 703, 767, 796, 838, 909, 980, 998, 1016, 1043, 1048, 1088, 1100, 1108, 1171, 1196, 1255, 1292, 1337, 1360, 1402, 1451, 1493, 1531, 1537, 1639, 1652, 3065, 3124, 3184, 3192, 3205, 3212, 3227, 3840
Zero-point energy: 3.775 eV
Entropy at 298.15 K (vibrations below 60 cm^-1 counted as 60): 365.1 J/(mol K)
Rotational constants (GHz): 4.069, 1.093, 0.897

**CP(C)c1ccccc1C(N)=O, C9H12NOP**

Harmonic vibrations (cm^-1): 46, 78, 98, 140, 175, 198, 230, 251, 266, 281, 314, 318, 353, 401, 432, 493, 537, 588, 622, 675, 698, 728, 736, 757, 778, 807, 835, 885, 896, 924, 970, 978, 1007, 1060, 1082, 1110, 1147, 1163, 1182, 1281, 1309, 1318, 1333, 1385, 1467, 1469, 1474, 1478, 1484, 1501, 1607, 1633, 1637, 1742, 3031, 3034, 3119, 3122, 3132, 3137, 3185, 3199, 3210, 3214, 3566, 3709
Zero-point energy: 5.270 eV
Entropy at 298.15 K (vibrations below 60 cm^-1 counted as 60): 458.5 J/(mol K)
Rotational constants (GHz): 0.989, 0.830, 0.505

**COC(CCCO)(OC)SC, C7H16O3S**

Harmonic vibrations (cm^-1): 53, 71, 80, 112, 134, 146, 163, 173, 188, 225, 234, 249, 304, 329, 364, 381, 421, 460, 481, 584, 600, 687, 744, 801, 849, 915, 942, 978, 984, 1016, 1038, 1082, 1112, 1134, 1140, 1173, 1185, 1188, 1219, 1226, 1238, 1260, 1301, 1355, 1387, 1391, 1402, 1461, 1468, 1472, 1474, 1479, 1485, 1493, 1498, 1504, 1516, 1523, 1531, 2969, 3032, 3044, 3044, 3045, 3050, 3086, 3087, 3098, 3119, 3123, 3134, 3147, 3152, 3159, 3740
Zero-point energy: 6.350 eV
Entropy at 298.15 K (vibrations below 60 cm^-1 counted as 60): 487.7 J/(mol K)
Rotational constants (GHz): 1.228, 0.802, 0.629